Calculated positions (Å), relaxed positions (Å), forces (eV/Å, ±0.009) and work on the way back, half of force times distance (eV), distorted molecules. Atoms in the order of the SMILES, hydrogens last

## CC(C)(C)C[C@@H](CCO)N=O

atom	x (Å)	y (Å)	z (Å)	x0 (Å)	y0 (Å)	z0 (Å)	Fx (eV/Å)	Fy (eV/Å)	Fz (eV/Å)	work (eV)
C1	-1.995	-0.747	1.072	-1.992	-0.594	1.185	3.357	17.237	25.528	2.766
C2	-1.055	0.514	0.753	-0.978	0.524	0.954	2.077	-1.304	8.457	0.923
C3	-1.424	1.510	-0.195	-1.408	1.372	-0.241	0.006	-4.926	-3.977	0.431
C4	-0.892	1.429	2.157	-0.921	1.411	2.196	-4.050	-1.736	0.209	0.078
C5	0.433	0.019	0.673	0.428	-0.047	0.719	1.010	-0.287	2.364	0.061
C6	0.385	-1.195	-0.158	0.546	-1.098	-0.381	3.852	14.446	-10.750	2.209
C7	2.003	-1.087	-1.048	1.927	-1.123	-1.037	0.245	-1.523	1.600	0.027
C8	2.294	0.112	-1.815	2.175	0.083	-1.917	-5.385	1.578	-2.088	0.404
O9	1.122	0.079	-2.960	1.172	0.104	-2.923	2.099	-0.849	2.559	0.089
N10	0.341	-2.359	0.221	0.403	-2.443	0.255	4.079	-5.051	7.885	0.473
O11	-0.372	-2.910	-0.468	-0.353	-3.180	-0.327	-6.179	-8.433	-4.852	0.738
H12	-2.155	-1.104	0.390	-2.128	-1.209	0.294	-5.571	-13.368	-22.046	1.685
H13	-3.156	0.012	1.452	-2.963	-0.171	1.446	3.060	-2.592	-1.189	0.536
H14	-1.670	-1.198	2.148	-1.678	-1.247	2.001	-0.777	0.482	-3.295	0.233
H15	-1.296	0.860	-1.113	-1.427	0.794	-1.166	-0.772	0.514	-0.276	0.041
H16	-0.633	2.080	-0.455	-0.723	2.210	-0.385	1.802	3.342	0.029	0.137
H17	-2.435	1.689	-0.196	-2.406	1.779	-0.077	-1.984	1.666	0.229	0.060
H18	-0.171	2.108	1.820	-0.185	2.207	2.072	0.992	1.385	0.357	0.107
H19	-0.641	0.880	3.118	-0.647	0.829	3.076	0.059	0.479	-1.382	0.017
H20	-1.957	1.938	2.369	-1.890	1.875	2.384	2.385	-0.743	-0.531	0.099
H21	0.927	-0.665	1.621	0.793	-0.503	1.644	-1.537	2.980	-1.153	0.331
H22	1.117	1.027	0.460	1.099	0.787	0.501	-1.311	-3.138	0.125	0.391
H23	-0.324	-1.056	-1.202	-0.219	-1.007	-1.151	1.716	-0.090	2.854	0.161
H24	2.132	-1.954	-1.729	2.013	-2.021	-1.651	-0.401	0.227	0.735	0.045
H25	2.841	-1.043	-0.314	2.699	-1.172	-0.266	-0.768	-0.827	0.201	0.113
H26	3.207	0.082	-2.338	3.169	-0.002	-2.364	1.149	0.010	-0.356	-0.018
H27	2.060	1.065	-1.288	2.148	1.006	-1.330	0.716	-0.672	-0.320	0.058
H28	1.291	0.858	-3.448	1.343	0.841	-3.510	0.129	1.196	-0.915	0.022

Sum of the work: 12.217 eV. Energy above the relaxed shape: 11.771 eV

## O=CC(=O)CCC(=O)C1CC1

atom	x (Å)	y (Å)	z (Å)	x0 (Å)	y0 (Å)	z0 (Å)	Fx (eV/Å)	Fy (eV/Å)	Fz (eV/Å)	work (eV)
O1	0.268	0.436	-3.840	0.295	0.533	-3.879	-0.766	1.701	0.858	0.055
C2	0.143	1.364	-3.046	0.222	1.416	-3.065	2.404	-2.873	0.226	0.018
C3	0.997	1.401	-1.719	0.983	1.396	-1.747	-2.072	-8.142	-5.033	0.105
O4	1.132	2.406	-1.239	1.031	2.422	-1.104	1.372	7.632	4.232	0.277
C5	1.593	0.056	-1.251	1.673	0.122	-1.337	5.111	1.125	-13.403	0.818
C6	1.379	-0.126	-0.011	1.396	-0.172	0.127	0.180	-5.732	17.409	1.335
C7	-0.045	-0.439	0.462	-0.088	-0.314	0.375	2.199	3.698	-5.564	0.426
O8	-0.741	-0.101	-0.458	-0.892	-0.073	-0.506	-3.675	0.131	-2.360	0.336
C9	-0.631	-0.792	1.627	-0.511	-0.734	1.728	9.867	2.999	6.720	1.018
C10	-1.680	-1.499	1.810	-1.785	-1.549	1.822	-10.767	-6.516	-0.205	0.727
C11	-1.878	-0.128	2.339	-1.797	-0.131	2.256	1.836	-1.164	-0.968	0.116
H12	-0.352	2.293	-3.154	-0.373	2.331	-3.217	-1.120	1.026	-0.740	0.055
H13	2.834	0.257	-1.387	2.743	0.260	-1.498	-3.147	-0.567	0.098	0.137
H14	1.353	-0.846	-2.073	1.336	-0.690	-1.978	0.321	2.525	2.394	0.308
H15	1.791	0.567	0.788	1.758	0.641	0.762	-0.413	0.145	-1.327	0.029
H16	1.897	-1.081	0.572	1.903	-1.079	0.458	-0.283	1.545	-1.922	0.110
H17	0.167	-1.033	2.403	0.275	-0.942	2.439	-0.691	0.496	-0.815	-0.029
H18	-2.261	-1.702	0.833	-2.253	-1.781	0.878	0.615	0.040	1.794	0.041
H19	-1.740	-2.291	2.586	-1.812	-2.321	2.575	0.158	0.414	-0.989	-0.006
H20	-2.196	0.599	1.689	-2.273	0.583	1.602	-1.336	1.439	-1.150	0.090
H21	-1.775	0.086	3.367	-1.830	0.087	3.312	0.208	0.077	0.745	-0.026

Sum of the work: 5.940 eV. Energy above the relaxed shape: 5.539 eV

## C=C(C)[C@@H](CCOC)C(=O)O

atom	x (Å)	y (Å)	z (Å)	x0 (Å)	y0 (Å)	z0 (Å)	Fx (eV/Å)	Fy (eV/Å)	Fz (eV/Å)	work (eV)
C1	-1.519	2.344	0.917	-1.583	2.338	0.951	-5.012	-1.709	-1.903	0.133
C2	-0.443	1.631	0.988	-0.426	1.678	1.026	1.738	0.192	2.873	0.074
C3	0.753	2.230	1.735	0.785	2.257	1.697	-0.352	1.201	-2.256	0.053
C4	-0.375	0.250	0.479	-0.291	0.296	0.416	2.472	-2.287	-2.573	0.132
C5	0.923	0.130	-0.452	0.854	0.218	-0.592	-8.125	1.504	-6.674	0.814
C6	1.063	-1.115	-1.266	0.870	-1.089	-1.353	-6.092	-0.020	0.950	0.546
O7	-0.296	-1.276	-1.961	-0.354	-1.226	-2.044	0.864	0.852	0.010	-0.004
C8	-0.374	-2.406	-2.833	-0.406	-2.431	-2.772	-0.215	-0.178	2.866	0.093
C9	-0.208	-0.893	1.466	-0.085	-0.706	1.530	7.022	3.680	3.773	0.897
O10	0.976	-1.070	2.015	0.981	-1.093	1.939	-4.007	-0.644	-3.040	0.113
O11	-1.209	-1.086	2.230	-1.252	-1.116	2.062	-8.388	14.281	-16.728	1.371
H12	-1.724	3.275	1.329	-1.689	3.325	1.377	0.371	1.565	0.635	0.061
H13	-2.500	1.867	0.473	-2.445	1.905	0.462	2.057	0.905	0.596	0.070
H14	0.599	3.232	2.201	0.539	3.199	2.182	-0.382	-0.821	-0.585	0.031
H15	1.457	2.365	0.893	1.581	2.441	0.975	0.458	0.058	0.875	0.066
H16	1.136	1.597	2.473	1.188	1.572	2.444	0.743	-1.174	0.889	0.021
H17	-1.230	0.030	-0.126	-1.229	0.048	-0.079	-0.516	0.081	-0.434	-0.010
H18	0.789	1.050	-1.278	0.749	1.042	-1.299	0.148	-2.184	1.882	-0.014
H19	1.723	0.368	-0.054	1.809	0.328	-0.077	7.392	1.933	4.512	0.227
H20	1.632	-1.168	-2.097	1.704	-1.100	-2.064	3.081	-0.012	-1.734	0.082
H21	0.915	-1.938	-0.630	1.010	-1.934	-0.667	1.505	-1.531	0.829	0.053
H22	-1.377	-2.265	-3.191	-1.372	-2.470	-3.266	-0.428	-0.773	-0.379	0.092
H23	0.310	-2.368	-3.656	0.386	-2.472	-3.525	0.662	-0.095	-0.362	0.006
H24	-0.239	-3.339	-2.154	-0.303	-3.297	-2.110	-0.275	1.059	-1.613	-0.004
H25	-1.046	-1.584	2.766	-1.023	-1.715	2.784	5.282	-15.883	17.588	1.259

Sum of the work: 6.164 eV. Energy above the relaxed shape: 5.751 eV

## C[S@@](=O)[C@H](CN)CCCl

atom	x (Å)	y (Å)	z (Å)	x0 (Å)	y0 (Å)	z0 (Å)	Fx (eV/Å)	Fy (eV/Å)	Fz (eV/Å)	work (eV)
C1	1.159	-2.140	0.358	1.170	-2.077	0.297	-0.049	3.436	-2.759	0.192
S2	0.471	-0.588	1.298	0.537	-0.675	1.224	2.338	-1.723	-0.717	0.179
O3	1.722	0.169	1.729	1.706	0.114	1.707	-1.503	-0.342	-0.457	0.026
C4	-0.260	0.284	-0.301	-0.182	0.235	-0.205	2.065	-0.212	7.065	0.425
C5	0.762	1.189	-0.557	0.802	1.293	-0.689	2.490	5.349	-5.886	0.716
N6	2.046	0.709	-1.117	2.063	0.704	-1.128	-1.719	-2.236	1.069	-0.015
C7	-1.475	0.884	0.176	-1.503	0.870	0.213	-2.829	-0.992	-1.400	0.021
C8	-2.466	-0.185	0.675	-2.584	-0.115	0.609	-4.788	4.611	-4.557	0.594
Cl9	-3.054	-1.318	-0.841	-2.975	-1.241	-0.729	0.946	1.200	2.081	0.200
H10	1.908	-1.813	-0.469	1.806	-1.718	-0.508	-1.551	0.314	1.176	0.071
H11	1.815	-2.686	0.934	1.724	-2.692	1.001	0.365	-1.654	1.960	0.054
H12	0.315	-2.556	-0.183	0.317	-2.630	-0.095	-0.019	-0.708	0.493	0.048
H13	-0.460	-0.384	-0.971	-0.350	-0.498	-0.993	-0.607	-4.061	-4.060	0.243
H14	0.986	2.026	0.100	0.931	2.035	0.105	-0.712	-0.424	0.795	0.020
H15	0.245	1.721	-1.474	0.333	1.796	-1.537	1.045	-0.171	1.200	0.002
H16	2.596	0.573	-0.315	2.642	0.560	-0.308	0.905	-0.849	1.317	0.031
H17	2.606	1.326	-1.612	2.553	1.351	-1.729	0.204	1.947	-1.467	0.105
H18	-1.920	1.276	-0.800	-1.867	1.489	-0.609	0.073	0.541	1.759	0.228
H19	-1.340	1.532	1.024	-1.336	1.535	1.067	0.019	0.890	-0.066	0.000
H20	-2.197	-0.720	1.470	-2.279	-0.732	1.449	0.997	-2.566	2.791	-0.055
H21	-3.469	0.500	0.894	-3.508	0.396	0.858	2.329	-2.349	-0.337	0.083

Sum of the work: 3.167 eV. Energy above the relaxed shape: 3.227 eV